Isomers, calculated (gas phase, 298.15 K)

C7H11NO (±0.19 kcal/mol):

isomer: ΔH relative to the lowest isomer listed (kcal/mol)
C=C(/C=C\C(C)=O)CN: 4.5
C=C(/C=C/C(C)=O)CN: 0.0

C10H12ClNO3 (±0.7 kcal/mol):

O=[N+]([O-])c1ccc(CC[C@@H](Cl)CO)cc1: 81.6
CO[C@@](O)(Cc1ccc(Cl)cc1)C(N)=O: 12.1
CC(=O)OC[C@@](N)(O)c1ccc(Cl)cc1: 10.4
NC(=O)C[C@@H](O)[C@@H](O)c1ccc(Cl)cc1: 6.2
CC(=O)NCC(O)(O)c1ccc(Cl)cc1: 3.2
N[C@@](O)(CCC(=O)O)c1ccc(Cl)cc1: 3.1
CC(=O)O[C@@](N)(O)Cc1ccc(Cl)cc1: 1.7
N[C@@](O)(CC(=O)O)Cc1ccc(Cl)cc1: 0.0

C7H10N2O2 (±0.5 kcal/mol):

N#CCN(C(=O)O)C1CCC1: 43.8
N#CCC(=O)CCC(=O)CN: 42.1
CN(C)C(=O)CC(=O)CC#N: 38.1
C=C/C=C(\N)C(=O)NC(C)=O: 32.3
CC(C)c1cc(=O)[nH]c(=O)[nH]1: 0.0

C11H20OS (±0.2 kcal/mol):

S[C@@H]1CCCO[C@@H]2CCCC[C@H]2C1: 4.5
S[C@@H]1CCCO[C@@H]2CCCC[C@@H]2C1: 3.5
S[C@@H]1CCCO[C@H]2CCCC[C@@H]2C1: 1.0
S[C@@H]1CCCO[C@H]2CCCC[C@H]2C1: 0.0